# Conformers, calculated (isolated molecules, atoms numbered as in the SMILES, hydrogens last, from a machine-learned potential, ±0.1 kcal/mol)

## c1cc2nc(/N=N/[C@@H]3C[C@@H]4CNC[C@@H]43)nnc2cn1

conformer  shape                                energy above the lowest (kcal/mol)
1          N4-C5-N6-N7 50°; N6-N7-C8-C9 -139°   0.00
2          N4-C5-N6-N7 -51°; N6-N7-C8-C9 -124°  0.28
3          N4-C5-N6-N7 130°; N6-N7-C8-C9 -129°  0.30
4          N4-C5-N6-N7 135°; N6-N7-C8-C9 -119°  0.33

## c1cc2nc(/N=N/[C@@H]3C[C@@H]4CNC[C@H]43)nnc2cn1

conformer  shape                                 energy above the lowest (kcal/mol)
1          N4-C5-N6-N7 54°; N6-N7-C8-C9 -129°    0.00
2          N4-C5-N6-N7 -129°; N6-N7-C8-C9 -129°  0.03
3          N4-C5-N6-N7 133°; N6-N7-C8-C9 -121°   0.08
4          N4-C5-N6-N7 132°; N6-N7-C8-C9 -121°   0.17
5          N4-C5-N6-N7 -128°; N6-N7-C8-C9 -6°    0.33

## c1cc2nc(/N=N/[C@@H]3C[C@H]4CNC[C@H]43)nnc2cn1

conformer  shape                                 energy above the lowest (kcal/mol)
1          N4-C5-N6-N7 -130°; N6-N7-C8-C9 -136°  0.00
2          N4-C5-N6-N7 50°; N6-N7-C8-C9 -141°    0.00
3          N4-C5-N6-N7 -51°; N6-N7-C8-C9 -131°   0.02
4          N4-C5-N6-N7 129°; N6-N7-C8-C9 -134°   0.06
5          N4-C5-N6-N7 85°; N6-N7-C8-C9 -128°    0.46

## C=C/C=N/c1ccc(Cl)cc1

conformer  shape                              energy above the lowest (kcal/mol)
1          C1-C2-C3-N4 180°; C3-N4-C5-C6 43°  0.00
2          C1-C2-C3-N4 4°; C3-N4-C5-C6 44°    2.67

## C=C/C=N\c1ccc(Cl)cc1

conformer  shape                               energy above the lowest (kcal/mol)
1          C1-C2-C3-N4 180°; C3-N4-C5-C6 92°   0.00
2          C1-C2-C3-N4 -26°; C3-N4-C5-C6 112°  3.84

## C=CC[C@@H](C=C)C[C@H](C=C)C(=C)C

conformer  shape                                                                                       energy above the lowest (kcal/mol)
1          C1-C2-C3-C4 118°; C2-C3-C4-C5 64°; C3-C4-C5-C6 -117°; C3-C4-C7-C8 174°; C4-C7-C8-C9 -65°    0.00
2          C1-C2-C3-C4 119°; C2-C3-C4-C5 66°; C3-C4-C5-C6 -116°; C3-C4-C7-C8 176°; C4-C7-C8-C9 -59°    0.24
3          C1-C2-C3-C4 -117°; C2-C3-C4-C5 -63°; C3-C4-C5-C6 -113°; C3-C4-C7-C8 170°; C4-C7-C8-C9 -67°  0.59
4          C1-C2-C3-C4 119°; C2-C3-C4-C5 62°; C3-C4-C5-C6 -119°; C3-C4-C7-C8 60°; C4-C7-C8-C9 -179°    0.87
5          C1-C2-C3-C4 124°; C2-C3-C4-C5 175°; C3-C4-C5-C6 -117°; C3-C4-C7-C8 87°; C4-C7-C8-C9 180°    1.14